Geometry, computed (isolated molecules, Å, at the energy minimum)

18
C7H6F3NO
C 0.29 -0.77 -0.03
C 0.62 -1.90 -0.84
C -1.50 0.04 1.67
H -0.08 -1.63 1.93
H -1.58 0.96 1.12
C -2.03 -1.20 1.01
N 0.86 -2.85 -1.47
O 1.51 0.62 -1.48
F 2.55 2.45 -0.77
H 0.53 1.32 0.23
C -0.55 -1.01 1.18
H -1.61 0.14 2.74
H -2.51 -1.95 1.63
F 2.58 1.89 -2.85
H -2.43 -1.10 0.02
F 0.78 2.66 -1.96
C 1.85 1.90 -1.76
C 0.74 0.44 -0.36

Structure: N#C/C(=C\OC(F)(F)F)C1CC1

24
C12H10ClN
H -1.75 3.46 -2.38
H -1.84 0.75 1.56
C 1.22 2.09 -1.51
C -0.64 -0.92 1.24
H 0.54 -3.77 -0.33
H -0.37 -3.67 1.25
C 0.35 -3.22 0.58
N -1.65 -2.11 3.31
Cl 0.83 3.91 -3.46
H 2.27 2.15 -1.77
C -1.21 -1.56 2.39
H 0.58 -1.31 -0.50
C -1.05 2.84 -1.85
H 1.48 -2.36 2.26
C -1.47 2.01 -0.82
C 0.79 1.26 -0.48
H 1.52 0.67 0.06
C -1.05 0.33 0.95
C 1.46 -2.43 1.19
H -2.51 1.98 -0.54
H 2.43 -2.45 0.71
C 0.30 2.87 -2.19
C -0.56 1.19 -0.14
C 0.34 -1.72 0.47

Structure: N#C/C(=C/c1ccc(Cl)cc1)C1CC1

21
C10H9NS
H 0.62 -0.12 1.72
H 1.04 2.54 0.22
C 0.43 -0.73 -1.04
H 2.38 1.28 2.72
C -0.98 -0.83 -0.75
C -1.87 -1.54 -1.53
C 2.25 1.36 1.65
H 0.25 2.32 1.85
C 1.19 0.48 1.04
H -1.56 -2.08 -2.41
H 3.15 1.52 1.08
H -4.20 -0.46 0.62
S -1.80 -0.06 0.56
H -4.04 -1.95 -1.54
C 0.98 1.98 1.14
C 1.40 -0.14 -0.29
H 0.73 -1.18 -1.97
C -3.31 -0.69 0.06
C 2.73 -0.13 -0.83
C -3.20 -1.46 -1.07
N 3.81 -0.09 -1.24

Structure: N#C/C(=C/c1cccs1)C1CC1

21
C9H11N
H 0.97 -2.21 -1.54
H 1.74 0.60 -2.61
H -0.85 1.67 -0.65
C -0.06 -2.59 0.74
C -0.47 1.96 1.50
C -0.16 -0.21 0.15
H -2.19 0.64 1.95
H -0.29 3.01 1.35
H 2.64 -1.51 -1.52
C 1.58 -1.32 -1.48
C -0.80 1.12 0.28
C -1.86 1.43 1.29
H 1.89 0.41 -0.15
N 0.41 -3.65 0.79
H -2.62 2.13 1.00
H 0.13 1.48 2.26
C -0.69 -1.30 0.72
C 1.05 -0.08 -2.12
H -1.64 -1.25 1.22
C 1.12 -0.19 -0.62
H 0.07 -0.14 -2.58

Structure: N#CC=C(C1CC1)C1CC1

17
C7H8ClN
H -0.74 1.53 0.75
H -2.57 0.53 -0.60
H 1.78 -0.18 1.18
C 1.32 -1.66 -0.88
C 1.29 0.78 1.10
N 2.45 -1.84 -1.02
C 1.22 1.42 -0.24
H 1.67 0.89 -1.07
H 1.36 1.41 1.97
H -0.70 -2.29 -1.09
C -2.18 -0.38 -0.15
H 1.25 2.49 -0.30
H -2.60 -1.25 -0.64
C -0.68 -0.39 -0.19
C -0.09 -1.48 -0.73
C -0.03 0.82 0.36
Cl -2.76 -0.39 1.54

Structure: N#C/C=C(/CCl)C1CC1

25
C12H11NO
O -0.68 0.08 0.19
H 0.27 -2.05 -3.69
C -1.65 -0.74 2.72
C 0.33 1.29 -3.11
C 2.53 -0.26 1.93
C -1.54 0.75 2.80
N 3.32 -0.37 2.78
C -0.17 -1.12 -1.81
H -1.95 1.32 1.99
C 0.44 0.09 -3.80
H -0.37 -2.05 -1.28
C 0.27 -0.04 1.15
C 1.59 -0.13 0.88
H 0.52 2.23 -3.61
H 0.42 -0.17 3.29
H 0.71 0.09 -4.85
C -0.02 1.29 -1.76
H -0.11 2.21 -1.20
C 0.19 -1.11 -3.15
H -2.14 -1.15 1.86
C -0.31 -0.07 2.50
H -1.76 -1.29 3.64
H -1.58 1.22 3.77
H 1.96 -0.10 -0.13
C -0.27 0.08 -1.13

Structure: N#C/C=C(/Oc1ccccc1)C1CC1